**Bonds broken and formed, computed (isolated molecules, 298.15 K, bond dissociation enthalpies in kcal/mol, ±0.6 kcal/mol)**

CC(=O)OCC(=O)c1cccc(F)c1 + chlorine (ClCl) -> hydrogen chloride (Cl) + CC(=O)OCC(=O)c1cc(F)ccc1Cl; broken H-C in CC(=O)OCC(=O)c1cccc(F)c1 112.7, Cl-Cl in chlorine (ClCl) 57.8; formed H-Cl in hydrogen chloride (Cl) 103.0, C-Cl in CC(=O)OCC(=O)c1cc(F)ccc1Cl 92.7; ΔH 170.5 - 195.7 = -25.2 kcal/mol